Relaxed molecules: calculated positions (Å); atoms in the order of the SMILES, hydrogens last

# O=C(CC(=O)c1ccccc1)c1ccccc1

Double bonds: O1=C2, C4=O5
Aromatic bonds: C6:C7, C6:C11, C7:C8, C8:C9, C9:C10, C10:C11, C12:C13, C12:C17, C13:C14, C14:C15, C15:C16, C16:C17

29
O=C(CC(=O)c1ccccc1)c1ccccc1
O 2.140 -0.483 1.066
C 0.976 -0.250 1.326
C 0.487 1.192 1.411
C -0.428 1.601 0.262
O -1.610 1.792 0.465
C 0.158 1.768 -1.097
C 1.515 1.563 -1.356
C 2.007 1.727 -2.646
C 1.152 2.096 -3.677
C -0.203 2.303 -3.422
C -0.698 2.139 -2.139
C 0.009 -1.354 1.579
C 0.479 -2.667 1.500
C -0.380 -3.730 1.730
C -1.718 -3.489 2.039
C -2.191 -2.185 2.116
C -1.331 -1.115 1.888
H -0.080 1.341 2.328
H 1.374 1.821 1.426
H 2.186 1.259 -0.566
H 3.056 1.563 -2.844
H 1.538 2.223 -4.679
H -0.866 2.590 -4.225
H -1.744 2.291 -1.918
H 1.519 -2.830 1.257
H -0.013 -4.745 1.669
H -2.387 -4.318 2.219
H -3.229 -1.998 2.352
H -1.717 -0.107 1.935

# O=C(O)CC/C(O)=C\c1ccco1

Double bonds: O1=C2, C6=C8
Aromatic bonds: C9:C10, C9:O13, C10:C11, C11:C12, C12:O13

23
O=C(O)CC/C(O)=C\c1ccco1
O 3.565 0.379 -0.315
C 3.014 0.062 0.715
O 3.654 -0.608 1.683
C 1.589 0.363 1.079
C 0.849 1.170 0.017
C 0.544 0.399 -1.235
O 1.509 0.400 -2.196
C -0.600 -0.254 -1.502
C -1.770 -0.393 -0.671
C -3.008 -0.882 -0.966
C -3.774 -0.822 0.239
C -2.951 -0.309 1.182
O -1.722 -0.043 0.653
H 4.554 -0.762 1.368
H 1.082 -0.582 1.276
H 1.613 0.900 2.028
H -0.081 1.522 0.452
H 1.442 2.044 -0.255
H 2.356 0.588 -1.768
H -0.668 -0.745 -2.464
H -3.328 -1.233 -1.931
H -4.797 -1.118 0.382
H -3.071 -0.080 2.224